Calculated positions (Å) and forces (eV/Å, ±0.009), distorted molecules. Atoms in the order of the SMILES, hydrogens last

C=C(C)CC(=O)OC(=O)CCO:

Energy above the relaxed shape: 7.423 eV

atom x y z Fx Fy Fz
C1 -0.567 -0.297 4.125 5.529 -0.504 -6.338
C2 -0.887 -0.707 2.804 0.598 0.730 1.875
C3 -2.353 -1.125 2.370 5.573 -4.845 1.740
C4 0.145 -0.757 1.726 1.870 2.323 1.911
C5 0.005 0.133 0.594 -15.465 7.754 10.425
O6 -1.067 1.045 0.613 5.603 -4.146 -0.383
O7 0.694 -0.005 -0.306 9.507 -1.991 -7.909
C8 0.434 0.486 -1.540 8.816 0.708 -0.649
O9 -0.546 0.272 -2.017 -8.038 -0.841 -3.927
C10 1.814 0.790 -2.410 -8.967 4.704 1.185
C11 1.267 1.124 -3.765 9.288 -2.553 -1.680
O12 0.938 0.034 -4.531 -4.551 -2.045 1.586
H13 -1.419 -0.384 4.608 -3.111 0.254 3.894
H14 0.640 0.025 4.402 -4.189 -0.987 -0.460
H15 -2.215 -2.298 1.985 -0.996 3.235 0.868
H16 -2.647 -0.440 1.726 -1.487 2.545 -3.609
H17 -2.874 -0.999 3.247 -1.748 -0.499 1.860
H18 0.206 -1.594 1.163 0.104 -3.837 -0.807
H19 1.203 -0.529 2.042 -0.900 -0.542 0.379
H20 2.218 1.579 -1.910 1.761 2.136 0.980
H21 2.291 -0.018 -2.402 4.218 -6.487 0.116
H22 2.374 1.362 -4.293 -2.843 0.513 0.914
H23 0.640 1.864 -3.850 -3.301 4.176 -0.130
H24 0.011 -0.219 -4.092 2.728 0.200 -1.841

CC(C)C(=O)C(=O)c1ccccc1:

Energy above the relaxed shape: 1.074 eV

atom x y z Fx Fy Fz
C1 -0.009 1.339 2.235 -2.470 1.694 0.110
C2 1.270 0.664 1.993 1.656 1.039 0.003
C3 1.714 -0.083 3.241 3.619 1.433 -1.669
C4 1.051 -0.248 0.811 1.734 0.778 0.271
O5 1.329 -1.425 0.848 -0.569 -0.055 -0.379
C6 0.766 0.480 -0.525 1.928 0.048 0.064
O7 1.517 1.415 -0.821 -1.041 -0.766 0.616
C8 -0.141 -0.136 -1.456 -2.433 -1.115 0.290
C9 -0.987 -1.229 -1.081 0.425 0.840 -0.753
C10 -1.953 -1.695 -1.989 -0.896 -0.699 1.537
C11 -2.141 -1.071 -3.202 1.318 0.117 -0.455
C12 -1.262 -0.048 -3.569 -1.706 1.548 -3.434
C13 -0.382 0.479 -2.669 1.775 0.736 -0.954
H14 -0.421 1.890 1.358 0.534 -0.195 0.476
H15 -0.808 0.643 2.490 0.047 -0.269 0.158
H16 0.044 2.054 3.070 0.071 -0.169 -0.301
H17 2.047 1.515 1.755 -1.258 -1.861 0.023
H18 2.728 -0.533 3.004 -1.214 0.231 0.493
H19 1.066 -0.817 3.526 -1.747 -1.947 0.711
H20 1.877 0.629 4.038 -0.124 0.117 0.252
H21 -0.873 -1.649 -0.099 -0.057 -0.301 0.018
H22 -2.674 -2.500 -1.682 1.004 0.787 -0.283
H23 -2.830 -1.444 -3.921 -0.580 -0.178 -0.251
H24 -1.407 0.477 -4.682 0.482 -1.461 3.179
H25 0.282 1.305 -2.970 -0.495 -0.352 0.280

C=C[C@@H](CO)C[C@H](O)C=C:

Energy above the relaxed shape: 1.607 eV

atom x y z Fx Fy Fz
C1 2.812 1.837 0.238 5.926 0.590 -3.843
C2 1.971 1.351 -0.626 -2.273 -0.812 1.094
C3 0.612 0.903 -0.095 -1.489 3.885 -0.357
C4 -0.514 1.735 -0.875 4.060 1.700 -0.095
O5 -1.688 1.838 -0.197 -2.066 -0.505 0.944
C6 0.466 -0.531 -0.263 -2.574 -1.899 3.510
C7 -1.069 -1.069 0.057 4.649 -2.131 1.680
O8 -1.433 -0.620 1.333 -0.960 1.370 -0.780
C9 -0.969 -2.624 0.100 -1.360 1.853 1.576
C10 -1.346 -3.306 1.206 0.447 -0.621 -1.790
H11 3.936 2.010 -0.171 -2.585 -0.164 0.812
H12 2.817 2.026 1.225 -1.068 0.406 3.239
H13 2.255 1.146 -1.638 -0.021 -0.029 -0.394
H14 0.476 1.327 0.957 0.474 -1.095 -1.073
H15 -0.060 2.774 -0.962 -0.396 -0.974 -0.036
H16 -0.552 1.369 -1.879 -0.606 -0.547 -0.812
H17 -2.348 2.320 -0.709 0.314 -0.170 0.133
H18 1.089 -1.024 0.504 -0.012 -0.155 -0.675
H19 0.680 -0.817 -1.228 0.822 -0.820 -2.174
H20 -1.616 -0.701 -0.737 -1.849 0.591 -1.435
H21 -1.756 0.288 1.137 0.210 -0.674 0.627
H22 -0.628 -3.065 -0.802 0.265 -0.636 -0.522
H23 -1.727 -2.863 2.089 -0.164 0.691 0.447
H24 -1.350 -4.394 1.203 0.258 0.148 -0.076

COC/C=C/N(C)CS:

Energy above the relaxed shape: 4.760 eV

atom x y z Fx Fy Fz
C1 2.157 2.370 0.202 0.167 5.902 -5.394
O2 2.453 1.632 1.274 -0.775 -1.762 0.195
C3 2.109 0.297 0.904 -1.598 -2.925 3.397
C4 0.592 0.030 0.767 -0.780 1.925 6.200
C5 -0.156 -0.306 -0.265 11.836 1.272 0.363
N6 -1.340 -0.318 -0.544 -10.138 -1.608 1.347
C7 -2.232 -0.251 0.726 -2.651 -3.982 -5.801
C8 -1.663 -1.371 -1.449 -7.390 0.722 1.098
S9 -1.870 -3.144 -0.943 4.789 1.222 0.184
H10 2.702 2.101 -0.736 0.339 -0.570 0.700
H11 2.498 3.537 0.211 -0.622 -2.656 1.039
H12 1.134 2.509 -0.345 0.662 -0.923 2.193
H13 2.449 -0.401 1.810 -0.465 1.662 -1.895
H14 2.550 -0.107 0.026 1.072 0.323 -1.019
H15 0.011 0.287 1.880 1.623 -0.720 -3.201
H16 0.514 -0.420 -1.110 0.068 -0.395 -0.750
H17 -3.321 -0.344 0.346 1.719 0.441 0.647
H18 -2.075 -1.083 1.350 0.575 -0.936 0.839
H19 -2.042 0.614 1.121 0.832 4.746 2.496
H20 -2.823 -1.073 -1.668 2.502 -1.030 -0.149
H21 -1.148 -1.241 -2.311 1.768 -0.028 -2.515
H22 -0.229 -3.114 -0.843 -3.535 -0.682 0.028

N#CC=C=Cc1ccc(N)cc1:

Energy above the relaxed shape: 3.001 eV

atom x y z Fx Fy Fz
N1 0.166 4.631 2.846 0.651 -3.097 -0.038
C2 0.460 3.477 2.911 -1.090 5.698 0.591
C3 0.909 2.197 3.129 0.407 -3.562 -2.599
C4 0.202 1.258 2.411 0.916 -0.870 1.544
C5 -0.348 0.111 1.984 1.723 2.375 -2.912
C6 -0.314 -0.354 0.524 2.803 2.510 1.027
C7 -0.940 -1.475 0.135 -2.682 -2.070 1.897
C8 -0.879 -1.861 -1.195 -2.506 -5.508 -0.206
C9 -0.009 -1.369 -2.179 -5.458 -4.160 1.237
N10 -0.057 -1.819 -3.452 0.443 -0.722 0.038
C11 0.486 -0.273 -1.724 7.024 6.331 -3.644
C12 0.526 0.239 -0.502 -0.632 3.151 5.630
H13 2.001 2.018 3.342 -1.421 0.161 0.159
H14 -0.922 -0.444 2.637 -1.174 -1.094 1.343
H15 -1.596 -2.018 1.008 1.453 1.019 -2.754
H16 -1.558 -2.864 -1.409 1.792 2.552 0.181
H17 -0.806 -2.480 -3.662 0.672 0.818 -0.298
H18 0.287 -1.126 -4.076 -0.258 -0.172 -1.061
H19 1.213 0.261 -2.494 -1.415 -0.658 1.404
H20 1.087 1.259 -0.136 -1.249 -2.699 -1.539

C#CC/C=C/[C@@H](O)N(C)C:

Energy above the relaxed shape: 10.543 eV

atom x y z Fx Fy Fz
C1 -3.146 -1.570 1.733 8.294 -2.315 0.987
C2 -1.873 -1.922 1.923 -6.518 1.469 -2.907
C3 -0.369 -2.312 1.752 -3.753 38.533 -7.791
C4 0.447 -1.422 0.716 -3.131 -3.959 1.719
C5 -0.135 -0.833 -0.313 -3.593 -1.995 3.816
C6 0.730 -0.240 -1.147 2.913 4.843 -8.469
O7 0.311 -0.590 -2.678 -0.249 0.074 2.378
N8 0.742 1.238 -1.083 3.397 -1.389 -2.390
C9 1.799 1.695 -0.259 -2.495 3.379 5.315
C10 -0.386 2.044 -1.228 -5.139 -11.413 4.459
H11 -4.166 -1.432 1.467 -0.106 0.107 0.302
H12 -0.343 -3.009 2.018 2.982 -32.628 11.015
H13 -0.106 -1.532 2.739 0.029 -2.525 -1.817
H14 1.463 -1.475 0.941 1.654 -0.026 -0.354
H15 -1.244 -0.632 -0.253 1.362 -0.593 -0.683
H16 1.790 -0.533 -1.296 -0.760 -0.151 1.460
H17 0.828 0.018 -3.213 0.101 0.168 0.239
H18 1.838 2.921 -0.113 0.182 -3.042 -1.257
H19 1.250 1.556 0.903 1.994 -0.011 -1.925
H20 2.806 1.246 -0.233 -0.821 0.043 -0.588
H21 -0.180 2.940 -1.205 1.590 9.016 -0.781
H22 -1.150 1.495 -1.803 0.712 1.244 -0.946
H23 -1.062 1.833 -0.135 1.356 1.169 -1.782

OCc1ccc(Cl)o1:

Energy above the relaxed shape: 0.173 eV

atom x y z Fx Fy Fz
O1 -1.901 -1.513 -0.862 0.008 -0.003 0.018
C2 -1.547 -0.139 -0.861 0.024 0.020 -0.005
C3 -0.227 0.121 -0.237 -0.038 -0.017 -0.004
C4 0.979 0.526 -0.700 0.082 0.025 -0.045
C5 1.867 0.562 0.425 2.655 0.708 0.045
C6 1.117 0.166 1.479 0.084 0.017 0.074
Cl7 1.492 -0.038 3.119 -0.005 -0.003 -0.001
O8 -0.158 -0.104 1.116 0.024 0.013 -0.010
H9 -1.925 -1.810 0.050 -0.004 -0.003 -0.016
H10 -2.315 0.456 -0.361 -0.011 -0.001 0.008
H11 -1.502 0.170 -1.902 0.000 -0.006 0.001
H12 1.214 0.764 -1.722 -0.002 0.004 -0.004
H13 3.009 0.864 0.456 -2.817 -0.754 -0.061

C[N+](C)([O-])CCC=O:

Energy above the relaxed shape: 0.341 eV

atom x y z Fx Fy Fz
C1 0.704 -1.676 -0.355 -0.132 -0.230 1.567
N2 0.219 -0.502 0.472 -0.627 -0.838 -3.003
C3 -0.361 -1.010 1.669 -1.636 0.504 2.310
O4 1.229 0.313 0.705 1.260 1.019 0.576
C5 -0.850 0.243 -0.359 -0.002 -1.737 -0.801
C6 -0.183 1.193 -1.323 -0.708 1.457 2.205
C7 0.459 2.336 -0.475 -1.585 -0.738 -0.306
O8 -0.264 3.034 0.205 0.619 -0.076 -0.208
H9 1.124 -1.273 -1.234 0.291 0.311 -1.011
H10 1.507 -2.136 0.239 -0.366 0.131 -0.228
H11 -0.118 -2.373 -0.528 0.150 0.060 -0.129
H12 -0.703 -0.121 2.256 0.436 -0.794 -0.347
H13 -1.239 -1.642 1.497 0.188 0.082 -0.300
H14 0.364 -1.573 2.245 0.240 0.115 -0.094
H15 -1.428 0.776 0.341 -0.693 0.767 0.820
H16 -1.513 -0.513 -0.866 0.690 0.631 0.469
H17 0.536 0.715 -1.888 1.421 -0.944 -1.378
H18 -0.952 1.651 -1.935 -0.084 -0.006 -0.219
H19 1.523 2.471 -0.587 0.536 0.286 0.080